A distorted molecule: computed positions (Å) and forces (eV/Å, ±0.009); atoms in the order of the SMILES, hydrogens last

**O=CC[C@@H](CB(O)O)c1ccncc1**

Energy above the relaxed shape: 10.820 eV

Positions:
O1 -0.914 2.228 -2.784
C2 0.159 1.680 -2.650
C3 0.748 1.682 -1.200
C4 0.968 0.429 -0.544
C5 1.535 0.638 1.144
B6 1.808 -0.639 1.813
O7 2.411 -1.583 1.178
O8 1.535 -0.882 3.252
C9 -0.424 -0.298 -0.310
C10 -0.385 -1.568 -0.553
C11 -1.845 -2.194 -0.221
N12 -3.020 -1.658 -0.189
C13 -2.934 -0.478 0.347
C14 -1.682 0.236 0.106
H15 0.596 0.986 -3.224
H16 1.692 2.344 -1.226
H17 -0.188 2.723 -0.450
H18 1.453 -0.038 -1.024
H19 0.646 1.293 1.791
H20 2.283 1.459 0.887
H21 2.603 -2.397 1.637
H22 1.096 -0.247 3.643
H23 0.362 -2.125 -0.653
H24 -1.873 -3.221 -0.639
H25 -4.027 0.261 0.576
H26 -1.851 1.497 0.346

Forces:
O1 0.642 -0.069 -1.542
C2 -2.786 1.843 6.024
C3 -0.523 7.040 0.056
C4 -14.060 10.187 15.236
C5 -3.135 5.814 -3.221
B6 -0.407 -0.496 5.736
O7 1.403 -2.431 -2.008
O8 3.771 -4.562 -5.906
C9 1.035 4.126 -0.175
C10 -11.278 -0.668 3.161
C11 4.593 -3.351 -4.755
N12 -0.703 -1.674 1.854
C13 -0.277 6.780 -1.208
C14 -2.271 4.754 2.212
H15 1.617 -2.249 -3.360
H16 -1.073 -0.962 0.063
H17 2.472 -3.075 -1.936
H18 11.927 -11.810 -10.582
H19 2.200 -1.846 -2.186
H20 -0.295 -1.440 1.070
H21 -0.075 -0.059 0.337
H22 -3.372 4.981 2.920
H23 5.927 -4.690 -1.166
H24 0.077 0.283 0.665
H25 3.595 -2.545 -0.576
H26 0.998 -3.880 -0.715